# Isomers (computed, isolated molecules, 298.15 K)

## C14H19N5O4 (±0.3 kcal/mol)

isomer: relative enthalpy (kcal/mol)
C[C@@]1(NC(=O)Nc2cccnc2)CCCC[C@]1(/C=N/O)[N+](=O)[O-]: 0.0
C[C@@]1(NC(=O)Nc2cccnc2)CCCC[C@@]1(/C=N/O)[N+](=O)[O-]: 0.0
C[C@@]1(NC(=O)Nc2cccnc2)CCCC[C@@]1(/C=N\O)[N+](=O)[O-]: 0.0
C[C@@]1(NC(=O)Nc2cccnc2)CCCC[C@]1(/C=N\O)[N+](=O)[O-]: 4.9

## C15H28ClNO3S2 (±0.3 kcal/mol)

CS[C@@H]1C[C@@]2(O)CC[C@@](C)(S(C)(=O)=O)CC[C@H](Cl)[C@@H]2CCN1: 0.0
CS[C@@H]1C[C@@]2(O)CC[C@](C)(S(C)(=O)=O)CC[C@H](Cl)[C@H]2CCN1: 1.9
CS[C@@H]1C[C@@]2(O)CC[C@@](C)(S(C)(=O)=O)CC[C@@H](Cl)[C@@H]2CCN1: 2.4
CS[C@@H]1C[C@@]2(O)CC[C@](C)(S(C)(=O)=O)CC[C@@H](Cl)[C@@H]2CCN1: 4.8

## C12H11F3N2 (±0.7 kcal/mol)

CN(C)c1ccc2ccc(C(F)(F)F)cc2n1: 0.0
CCc1cc(-c2ccc(C(F)(F)F)cc2)n[nH]1: 6.1
CN(C)c1ccc2ccc(C(F)(F)F)nc2c1: 7.8

## C15H19FN2S (±0.3 kcal/mol)

CC[C@@]12CC[C@@H]1CNCC[C@@H]2C#Cc1cc(F)ns1: 0.0
CC[C@@]12CC[C@@H]1CNCC[C@H]2C#Cc1cc(F)ns1: 0.1
CC[C@@]12CC[C@H]1CNCC[C@@H]2C#Cc1cc(F)ns1: 2.1
CC[C@@]12CC[C@H]1CNCC[C@H]2C#Cc1cc(F)ns1: 3.5